Distorted molecules, calculated positions (Å) and forces (kJ/mol/Å, ±0.9). Atoms in the order of the SMILES, hydrogens last

C=C(C)C#CC

Energy above the relaxed shape: 69.9 kJ/mol

atom x y z Fx Fy Fz
C1 1.465 -0.739 1.495 60.0 -49.4 243.2
C2 1.040 -0.390 0.312 74.7 100.2 -235.7
C3 1.988 -0.270 -0.906 -492.1 -104.7 27.8
C4 -0.273 0.066 0.060 396.5 -150.9 99.8
C5 -1.379 0.394 -0.075 -652.3 169.6 -114.4
C6 -2.829 0.763 -0.294 33.4 -31.7 182.2
H7 0.788 -0.693 2.370 55.7 -20.8 -59.1
H8 2.520 -1.013 1.658 -68.3 9.1 -4.4
H9 1.917 0.717 -1.217 27.7 186.5 -55.1
H10 2.897 -0.528 -0.568 323.4 -115.1 29.3
H11 1.464 -0.847 -1.704 116.2 -3.7 35.5
H12 -3.211 0.429 -1.240 19.8 11.5 -62.4
H13 -3.501 0.217 0.453 105.6 83.7 -66.7
H14 -2.965 1.860 -0.161 -0.4 -84.1 -20.0

COCCN(C=O)CCCO

Energy above the relaxed shape: 258.8 kJ/mol

atom x y z Fx Fy Fz
C1 0.755 -2.804 0.854 258.4 -445.7 86.8
O2 1.037 -1.532 1.103 34.4 360.4 62.6
C3 -0.085 -0.811 1.655 -139.7 -369.1 -186.3
C4 0.153 0.602 1.720 341.7 7.8 -8.7
N5 0.474 1.171 0.471 -889.3 255.9 -44.8
C6 1.570 1.195 -0.051 851.9 113.3 -596.6
O7 1.872 1.660 -1.268 -113.3 -160.3 407.3
C8 -0.704 1.882 -0.324 -44.0 -403.1 252.0
C9 -1.555 0.817 -1.089 41.0 -151.5 351.3
C10 -0.700 -0.023 -2.018 -500.3 140.6 -429.5
O11 -0.167 0.822 -3.033 245.8 81.4 134.9
H12 0.013 -2.992 0.149 -158.6 1.0 -125.4
H13 0.534 -3.411 1.775 -19.2 57.5 -44.5
H14 1.699 -3.359 0.453 -134.6 123.2 50.5
H15 -0.956 -1.068 0.983 55.5 39.2 62.9
H16 -0.296 -1.271 2.600 -21.8 7.1 83.6
H17 1.089 0.716 2.241 30.0 6.7 93.9
H18 -0.562 1.129 2.228 -186.3 119.6 99.3
H19 2.384 0.798 0.612 -28.7 22.7 -75.7
H20 -1.273 2.388 0.442 -20.5 7.4 14.9
H21 -0.349 2.550 -1.004 149.5 164.8 -159.1
H22 -2.325 1.388 -1.490 -112.0 76.5 -170.6
H23 -2.192 0.115 -0.371 154.8 119.4 -94.6
H24 -1.477 -0.706 -2.655 176.4 111.4 162.8
H25 -0.019 -0.616 -1.570 223.8 -175.7 159.4
H26 0.681 1.268 -2.610 -195.2 -110.6 -86.2